Reaction thermochemistry (computed, gas phase, 298.15 K, ±0.7 kcal/mol)

reaction                                                                     ΔH (kcal/mol)
COCc1cc(P(C)C)oc1NN + O[N+](=O)[O-] = COCc1c(NN)oc(P(C)C)c1[N+](=O)[O-] + O  -27.2
COCc1cc(P(C)C)oc1NN + C = COC + Cc1cc(P(C)C)oc1NN                            5.8
COCc1cccnc1NO + ClCl = COCc1cc(Cl)cnc1NO + Cl                                -27.5
COCc1cccnc1NO + O[N+](=O)[O-] = COCc1c([N+](=O)[O-])ccnc1NO + O              -25.1
COCc1ccnnc1 + O[N+](=O)[O-] = COCc1cnncc1[N+](=O)[O-] + O                    -25.1
COCc1ccnnc1 + ClCl = COCc1cnncc1Cl + Cl                                      -28.8
COCc1cnno1 + ClCl = COC(Cl)c1cnno1 + Cl                                      -30.2
COCc1cnno1 + ClCl = COCc1onnc1Cl + Cl                                        -23.9
COCc1conc1O + ClCl = Oc1nocc1COCCl + Cl                                      -31.6
COCc1conc1O + O[N+](=O)[O-] = COCc1c(O)noc1[N+](=O)[O-] + O                  -23.4
COCc1nn[nH]c1N + ClCl = Nc1[nH]nnc1COCCl + Cl                                -32.8
COCc1nn[nH]c1N + ClCl = COC(Cl)c1nn[nH]c1N + Cl                              -33.0